Conformers of CC(=O)CC[C@@H](CCO)C(C)(C)C, calculated (gas phase, atoms numbered as in the SMILES, hydrogens last, ±0.1 kcal/mol):

| conformer | shape | ΔE (kcal/mol) |
| --- | --- | --- |
| 1 | C1-C2-C4-C5 59°; C2-C4-C5-C6 62°; C4-C5-C6-C7 68°; C5-C6-C7-C8 -120°; C6-C7-C8-O9 -179° | 0.00 |
| 2 | C1-C2-C4-C5 -84°; C2-C4-C5-C6 -171°; C4-C5-C6-C7 103°; C5-C6-C7-C8 -58°; C6-C7-C8-O9 -61° | 0.49 |
| 3 | C1-C2-C4-C5 76°; C2-C4-C5-C6 64°; C4-C5-C6-C7 68°; C5-C6-C7-C8 -122°; C6-C7-C8-O9 177° | 0.77 |
| 4 | C1-C2-C4-C5 86°; C2-C4-C5-C6 71°; C4-C5-C6-C7 100°; C5-C6-C7-C8 -55°; C6-C7-C8-O9 -57° | 0.93 |
| 5 | C1-C2-C4-C5 -179°; C2-C4-C5-C6 171°; C4-C5-C6-C7 -60°; C5-C6-C7-C8 -58°; C6-C7-C8-O9 -176° | 1.62 |